## Geometry, computed (isolated molecules, Å, at the energy minimum)

26
C8H15OPS
H -0.589 -3.297 1.743
H 1.357 -0.719 -3.168
C -1.436 -1.661 -2.444
C -0.122 -2.180 0.009
C -0.179 1.735 1.738
H 1.243 4.117 0.789
H 1.099 5.155 2.224
C -0.023 -0.882 0.751
C 1.128 4.127 1.870
H -1.690 -0.688 -2.030
H 0.978 -0.453 0.643
H -1.362 -1.594 -3.530
H -0.383 -4.267 0.181
P 0.163 -2.302 -1.799
H -2.224 -2.373 -2.203
H -1.705 1.911 0.289
S -0.435 3.360 2.349
C -0.961 1.277 0.751
H 0.568 1.123 2.225
H 0.768 0.094 -1.709
H 1.966 3.615 2.339
C 1.214 -0.823 -2.093
H -0.219 -1.031 1.817
C -0.378 -3.308 0.681
O -0.974 0.037 0.219
H 2.195 -0.970 -1.642

Structure: C=C(CO/C=C/SC)P(C)C